Computed enthalpies of isomers of C5H6F3NO5S (isolated molecules, 298.15 K, machine-learned potential, ±0.2 kcal/mol)

| isomer | ΔH relative to the lowest isomer listed (kcal/mol) |
| --- | --- |
| CS(=O)(=O)CC(=O)O/N=C/OC(F)(F)F | 1.3 |
| CS(=O)(=O)CC(=O)O/N=C\OC(F)(F)F | 0.0 |